**Car of single atoms of S, S26, calculated**

Start (Å):
S (-7.06, -0.02, 0.00); S (-5.02, -0.07, 0.07); S (-3.02, -0.06, 0.04); S (-0.97, -0.04, -0.08); S (1.20, 0.02, 0.02); S (3.34, 0.04, 0.02); S (5.36, -0.03, -0.07); S (7.04, 0.40, -0.02); S (7.10, 2.42, -0.12); S (5.36, 2.75, 0.01); S (3.48, 3.09, 0.06); S (2.49, 4.99, -0.03); S (0.90, 5.63, 0.05); S (-1.21, 5.69, -0.08); S (-3.05, 5.24, 0.02); S (-4.05, 3.39, -0.09); S (-5.78, 2.93, -0.06); S (-7.06, 2.07, 0.07); S (-2.26, -2.10, -0.04); S (-6.23, -2.21, -0.07); S (-5.28, -3.83, 0.07); S (-3.35, -3.84, -0.08); S (6.20, -2.18, -0.07); S (2.33, -2.12, 0.00); S (3.26, -3.97, -0.04); S (5.32, -3.70, 0.04)

Relaxed: S16, S4 and 2 S3
Energy released: 2793 kJ/mol, ±2%

Heated to 2200 K, 1.5 ps at each temperature: S5, 3 S4 and 3 S3


**Snake of single atoms of O and Si, Si6O6**

Start (Å):
O (-0.17, 0.02, -0.01); Si (0.98, 1.59, -0.07); O (2.46, 2.42, -0.08); Si (3.70, 1.24, 0.06); O (4.68, -0.34, -0.05); Si (5.74, -1.70, -0.10); O (7.16, -2.27, -0.10); Si (8.58, -1.10, -0.04); O (9.44, 0.50, -0.04); Si (10.54, 1.98, 0.04); O (12.15, 2.24, -0.04); Si (13.22, 0.79, 0.04)

Relaxed: Si6O6
Energy released: 326 kcal/mol, ±2%


**Spiral of single atoms of B, B28**

Start (Å):
B -1.46 -0.08 0.03
B -1.21 -1.51 -0.05
B 0.16 -2.21 0.06
B 1.65 -1.89 -0.06
B 2.63 -0.92 0.04
B 3.09 0.58 0.04
B 2.52 2.12 -0.11
B 1.44 3.08 0.13
B 0.04 3.61 -0.08
B -1.45 3.56 -0.07
B -2.79 2.82 0.04
B -3.76 1.68 -0.08
B -4.41 0.24 -0.05
B -4.32 -1.14 0.05
B -3.90 -2.59 0.03
B -3.09 -3.88 0.04
B -1.64 -4.66 0.02
B -0.19 -5.14 -0.05
B 1.38 -5.05 0.03
B 2.74 -4.72 0.06
B 3.95 -3.75 -0.13
B 4.97 -2.74 -0.04
B 5.69 -1.29 -0.00
B 5.78 0.26 0.06
B 5.79 1.83 0.04
B 5.26 3.13 0.11
B 4.42 4.39 0.01
B 3.35 5.49 0.06

Relaxed: B28
Energy released: 660 kcal/mol, ±2%